Calculated geometry (gas phase, Å, at the energy minimum)

**O=C(NCF)c1cccc(C2CC2)c1, C11H12FNO**

26
O=C(NCF)c1cccc(C2CC2)c1 C11H12FNO
C -2.45 0.76 -1.44
H -1.09 0.17 0.89
C -3.49 0.03 -0.62
C 0.88 -0.10 0.16
H 2.94 -1.47 0.79
C 1.21 0.23 -2.20
H -2.73 0.99 -2.46
H -2.69 1.75 0.53
F 4.16 -0.43 3.06
C -3.23 1.48 -0.36
H 2.79 -0.23 -0.84
H 3.62 -2.35 2.88
H -3.13 -0.68 0.10
H -3.97 2.20 -0.68
O 0.77 0.01 2.53
N 2.50 -1.15 1.63
H -4.41 -0.24 -1.12
H 2.43 -1.25 3.67
H -0.55 0.71 -3.33
C 1.36 -0.39 1.54
H 1.86 0.27 -3.06
C 1.73 -0.07 -0.95
C 3.15 -1.37 2.87
C -1.01 0.47 -1.25
C -0.15 0.49 -2.35
C -0.47 0.18 0.00

Rotational constants (GHz): 1.460, 0.335, 0.285

**N[C@@H](CSc1cnncn1)c1coc(C(=O)N[C@H]2CCCO2)n1, C13H16N6O3S**

39
N[C@@H](CSc1cnncn1)c1coc(C(=O)N[C@H]2CCCO2)n1 C13H16N6O3S
H -2.51 3.88 -1.92
O -2.35 -0.54 0.59
C -1.05 -0.72 0.88
C -1.70 3.17 -1.83
C 2.06 -2.25 -0.48
N -0.37 1.61 -2.84
H 1.56 -4.54 -2.86
C -1.42 2.13 2.93
H 0.86 -4.05 -0.62
N -0.05 2.10 -0.52
N -0.75 1.72 4.15
H 0.29 2.78 1.75
O -0.81 -2.35 -0.81
C 1.68 -2.37 -2.78
C 0.23 1.45 -1.66
N 1.04 -1.73 0.40
H 0.60 -2.31 -2.89
C -0.28 -1.70 0.07
C 1.88 -3.73 -0.85
C -1.63 0.94 2.06
H -0.39 4.03 2.80
H -2.40 2.55 3.19
N -0.57 0.11 1.74
C -2.71 0.53 1.36
S -1.56 3.93 0.77
H -0.47 2.52 4.70
H 3.18 -3.89 -2.57
C -0.63 3.20 2.15
H 1.31 -1.00 1.04
H 1.02 0.71 -1.63
N -1.36 2.51 -2.91
C 2.12 -3.76 -2.36
O 2.10 -1.52 -1.70
H 2.17 -2.00 -3.68
H 3.00 -2.08 0.03
H 2.57 -4.35 -0.29
C -1.03 2.97 -0.60
H -3.73 0.86 1.28
H 0.08 1.19 3.92

Rotational constants (GHz): 0.395, 0.177, 0.143